**Deprotonation enthalpies, calculated (gas phase, 298.15 K, machine-learned potential, ±0.02 eV)**

NCOC(=O)C(N)O:

ion formed: atom; deprotonation enthalpy (eV)
NCOC(=O)C(N)[O-]: O; 15.724
NCOC(=O)[C-](N)O: C; 16.178
[NH-]C(O)C(=O)OCN: N; 16.282

NCOC(=O)C(N)[N+](=O)[O-]:

NCOC(=O)[C-](N)[N+](=O)[O-]: C; 14.669

C#Cc1c[nH]c(=O)nc1N:

C#Cc1c[n-]c(=O)nc1N: N; 14.650
C#Cc1c[nH]c(=O)nc1[NH-]: N; 15.003
[C-]#Cc1c[nH]c(=O)nc1N: C; 15.526

C=C(C)c1c[nH]c(=O)nc1N:

C=C(C)c1c[n-]c(=O)nc1N: N; 14.872
C=C(C)c1c[nH]c(=O)nc1[NH-]: N; 14.954

CC#Cc1c[nH]c(=O)nc1N:

CC#Cc1c[n-]c(=O)nc1N: N; 14.782
CC#Cc1c[nH]c(=O)nc1[NH-]: N; 15.101

CC(=O)Cc1c[nH]c(=O)nc1N:

CC(=O)Cc1c[n-]c(=O)nc1N: N; 14.788
CC(=O)Cc1c[nH]c(=O)nc1[NH-]: N; 14.816
CC(=O)[CH-]c1c[nH]c(=O)nc1N: C; 14.830
[CH2-]C(=O)Cc1c[nH]c(=O)nc1N: C; 14.927

CC(=O)Nc1c[nH]c(=O)nc1N:

CC(=O)[N-]c1c[nH]c(=O)nc1N: N; 14.366
CC(=O)Nc1c[nH]c(=O)nc1[NH-]: N; 14.462
CC(=O)Nc1c[n-]c(=O)nc1N: N; 14.576
[CH2-]C(=O)Nc1c[nH]c(=O)nc1N: C; 15.333

CC(=O)c1c[nH]c(=O)nc1N:

CC(=O)c1c[n-]c(=O)nc1N: N; 14.442
CC(=O)c1c[nH]c(=O)nc1[NH-]: N; 14.901
[CH2-]C(=O)c1c[nH]c(=O)nc1N: C; 15.151

CC(C)c1c[nH]c(=O)nc1N:

CC(C)c1c[nH]c(=O)nc1[NH-]: N; 14.988
CC(C)c1c[n-]c(=O)nc1N: N; 15.021

CCc1c[nH]c(=O)nc1N:

CCc1c[n-]c(=O)nc1N: N; 15.005
CCc1c[nH]c(=O)nc1[NH-]: N; 15.043

COCc1c[nH]c(=O)nc1N:

COCc1c[n-]c(=O)nc1N: N; 14.860
COCc1c[nH]c(=O)nc1[NH-]: N; 15.064

CS(=O)(=O)c1c[nH]c(=O)nc1N:

CS(=O)(=O)c1c[n-]c(=O)nc1N: N; 14.258
CS(=O)(=O)c1c[nH]c(=O)nc1[NH-]: N; 14.602
[CH2-]S(=O)(=O)c1c[nH]c(=O)nc1N: C; 15.264